Proton affinities (computed, isolated molecules, 298.15 K, from a machine-learned potential, ±0.4 kcal/mol)

CC#CCC(=O)C=O:

ion formed	atom	proton affinity (kcal/mol)
CC#CCC(=[OH+])C=O	O	188.2
CC#CCC(=O)C=[OH+]	O	182.9

CO[SiH2]OCF:

ion formed	atom	proton affinity (kcal/mol)
C[OH+][SiH2]OCF	O	190.5
CO[SiH2][OH+]CF	O	181.9